# Conformers (calculated, isolated molecules, atoms numbered as in the SMILES, hydrogens last, ±0.004 eV)

## OC[C@H]1CCC[C@@H](C[C@H]2CC[C@H]3CCCC[C@H]3C2)C1

conformer: shape, relative energy (eV)
1: H20-O1-C2-C3 -68°; O1-C2-C3-C4 64°; C6-C7-C8-C9 -58°; C7-C8-C9-C10 180°; C2 on C3 equatorial; C8 on C7 equatorial; C8 on C9 equatorial; C13 on C12 axial; C16 on C17 equatorial; C11 on C12 equatorial; C18 on C17 axial, 0.000
2: H20-O1-C2-C3 66°; O1-C2-C3-C4 174°; C6-C7-C8-C9 -177°; C7-C8-C9-C10 140°; C2 on C3 equatorial; C8 on C7 equatorial; C8 on C9 equatorial; C13 on C12 axial; C16 on C17 equatorial; C11 on C12 equatorial; C18 on C17 axial, 0.079
3: H20-O1-C2-C3 -178°; O1-C2-C3-C4 -62°; C6-C7-C8-C9 -60°; C7-C8-C9-C10 97°; C2 on C3 equatorial; C8 on C7 equatorial; C8 on C9 equatorial; C13 on C12 axial; C16 on C17 equatorial; C11 on C12 equatorial; C18 on C17 axial, 0.101
4: H20-O1-C2-C3 67°; O1-C2-C3-C4 174°; C6-C7-C8-C9 -62°; C7-C8-C9-C10 -42°; C2 on C3 equatorial; C8 on C7 equatorial; C8 on C9 equatorial; C13 on C12 axial; C16 on C17 equatorial; C11 on C12 equatorial; C18 on C17 axial, 0.118
5: H20-O1-C2-C3 70°; O1-C2-C3-C4 -64°; C6-C7-C8-C9 -175°; C7-C8-C9-C10 -87°; C2 on C3 equatorial; C8 on C7 equatorial; C8 on C9 equatorial; C13 on C12 axial; C16 on C17 equatorial; C11 on C12 equatorial; C18 on C17 axial, 0.129

## OC[C@H]1CCC[C@]2(Cl)[C@@H](C(F)F)C[C@]2(S)N1

1: H17-O1-C2-C3 42°; O1-C2-C3-C4 -176°; C7-C9-C10-F11 163°; C13-C14-S15-H31 -72°; hydrogen bond O1-H···N16 2.20 Å, 0.000
2: H17-O1-C2-C3 47°; O1-C2-C3-C4 -180°; C7-C9-C10-F11 -68°; C13-C14-S15-H31 70°; hydrogen bond O1-H···N16 2.24 Å, 0.028
3: H17-O1-C2-C3 -74°; O1-C2-C3-C4 57°; C7-C9-C10-F11 -82°; C13-C14-S15-H31 -68°, 0.109
4: H17-O1-C2-C3 -76°; O1-C2-C3-C4 -71°; C7-C9-C10-F11 -82°; C13-C14-S15-H31 147°, 0.116
5: H17-O1-C2-C3 47°; O1-C2-C3-C4 176°; C7-C9-C10-F11 -175°; C13-C14-S15-H31 -72°; hydrogen bond O1-H···N16 2.28 Å, 0.128